Conformers of CCOCOCc1ccc(N)cc1 (calculated, gas phase, atoms numbered as in the SMILES, hydrogens last, machine-learned potential, ±0.1 kcal/mol)

| conformer | shape | relative energy (kcal/mol) |
| --- | --- | --- |
| 1 | C1-C2-O3-C4 176°; C2-O3-C4-O5 65°; O3-C4-O5-C6 62°; C4-O5-C6-C7 62°; O5-C6-C7-C8 -112° | 0.00 |
| 2 | C1-C2-O3-C4 -177°; C2-O3-C4-O5 -66°; O3-C4-O5-C6 -64°; C4-O5-C6-C7 93°; O5-C6-C7-C8 -110° | 0.26 |
| 3 | C1-C2-O3-C4 84°; C2-O3-C4-O5 70°; O3-C4-O5-C6 64°; C4-O5-C6-C7 64°; O5-C6-C7-C8 60° | 1.12 |
| 4 | C1-C2-O3-C4 -94°; C2-O3-C4-O5 70°; O3-C4-O5-C6 65°; C4-O5-C6-C7 64°; O5-C6-C7-C8 -110° | 1.12 |
| 5 | C1-C2-O3-C4 177°; C2-O3-C4-O5 65°; O3-C4-O5-C6 66°; C4-O5-C6-C7 -178°; O5-C6-C7-C8 -136° | 1.18 |